Reaction thermochemistry (calculated, gas phase, 298.15 K, from a machine-learned potential, ±0.8 kcal/mol):

reaction: type | ΔH (kcal/mol)
- CSC1CCC(c2cccs2)C1=O + ClCl (chlorine) -> O=C1C(SCCl)CCC1c1cccs1 + Cl (hydrogen chloride): chlorination of a saturated carbon | -27.2
- CSC1CCC(c2cccs2)C1=O + CN (methylamine) -> CN=C1C(SC)CCC1c1cccs1 + O (water): imine formation with methylamine | 0.8
- CSC1CCCC1=O + C#N (hydrogen cyanide) -> CSC1CCCC1(O)C#N: addition of hydrogen cyanide to the carbonyl group | -11.7
- CSC1CCCC1=O + CN (methylamine) -> CN=C1CCCC1SC + O (water): imine formation with methylamine | -1.2
- C[Si](C)(C)C1CCC(B(O)O)C1=O + NO (hydroxylamine) -> C[Si](C)(C)C1CCC(B(O)O)C1=NO + O (water): oxime formation | -8.4
- C[Si](C)(C)C1CCC(B(O)O)C1=O + [H][H] (hydrogen) -> C[Si](C)(C)C1CCC(B(O)O)C1O: hydrogenation of the C=O bond | -4.9
- C[Si](C)(C)C1CCCC1=O + CO (methanol) -> COC1(O)CCCC1[Si](C)(C)C: addition of methanol to the carbonyl group | -4.8
- C[Si](C)(C)C1CCCC1=O + O (water) -> C[Si](C)(C)C1CCCC1(O)O: hydration of the carbonyl group | -1.0
- Cc1ccc(C2CCC(Cl)C2=O)cc1 + C#N (hydrogen cyanide) -> Cc1ccc(C2CCC(Cl)C2(O)C#N)cc1: addition of hydrogen cyanide to the carbonyl group | -12.3
- Cc1ccc(C2CCC(Cl)C2=O)cc1 + ClCl (chlorine) -> Cc1ccc(C2CCC(Cl)C2=O)cc1Cl + Cl (hydrogen chloride): chlorination of the aromatic ring | -30.3
- Cc1ccc(C2CCC(OC(F)(F)F)C2=O)cc1 + ClCl (chlorine) -> Cc1ccc(C2(Cl)CCC(OC(F)(F)F)C2=O)cc1 + Cl (hydrogen chloride): chlorination of a saturated carbon | -27.4
- Cc1ccc(C2CCC(OC(F)(F)F)C2=O)cc1 + ClCl (chlorine) -> Cc1ccc(C2CCC(OC(F)(F)F)C2=O)cc1Cl + Cl (hydrogen chloride): chlorination of the aromatic ring | -30.2
- Cc1ccc(C2CCC(c3ccco3)C2=O)cc1 + CO (methanol) -> COC1(O)C(c2ccc(C)cc2)CCC1c1ccco1: addition of methanol to the carbonyl group | -9.3
- Cc1ccc(C2CCC(c3ccco3)C2=O)cc1 + CN (methylamine) -> CN=C1C(c2ccc(C)cc2)CCC1c1ccco1 + O (water): imine formation with methylamine | -2.5
- N#CC1CCC(C(F)F)C1=O + C#N (hydrogen cyanide) -> N#CC1CCC(C(F)F)C1(O)C#N: addition of hydrogen cyanide to the carbonyl group | -9.9
- N#CC1CCC(C(F)F)C1=O + [H][H] (hydrogen) -> N#CC1CCC(C(F)F)C1O: hydrogenation of the C=O bond | -17.9